Isomers (calculated, gas phase, 298.15 K)

C7H9NO4 (±0.01 eV)

isomer: ΔH relative to the lowest isomer listed (eV)
C=CO[C@@H](/C=C/C(C)=O)[N+](=O)[O-]: 0.000
C=CO[C@@H](/C=C\C(C)=O)[N+](=O)[O-]: 0.072

C16H27N3 (±0.04 eV)

c1c[nH]c(NC[C@@H]2CCC[C@@H]3CCCCCC[C@H]32)n1: 0.000
NC[C@@H]1CCC[C@H](CNc2ccccc2)[C@H](N)CC1: 0.314
c1nn[nH]c1CCC[C@@H]1CCC[C@H]2CCCC[C@@H]2C1: 0.509
CC(C)(C)[C@@H]1C[C@H](Cc2ccccn2)CC[C@@H]1NN: 0.648
Cc1c(C(C)C)c(CC/C=N/[C@@H]2CCCN2)cn1C: 0.656
N[C@@H]1C[C@@H]2N[C@@H]2[C@H]1/N=C/[C@@H]1CCCC[C@H]2CCC[C@H]21: 1.320
C(=N\[C@@H]1C[C@@H]2CCCN[C@@H]21)/[C@H]1CCN[C@H]2CCC[C@@H]21: 1.391
C=C[C@@H]1CCC[C@@]2(N)NCC[C@@]2(/C=N/C2CCC2)C1: 1.916
C(#CN1CN[C@@H]2CCC[C@H]2C1)C1CCCNCCC1: 2.625

C7H11N3O (±0.009 eV)

CN(C)c1cc[nH]c1/C=N\O: 0.000
CN(C)c1cc[nH]c1/C=N/O: 0.065